Conformers (computed, gas phase, atoms numbered as in the SMILES, hydrogens last, from a machine-learned potential, ±0.1 kcal/mol)

C[C@H](CS)N(C)C:

| conformer | shape | ΔE (kcal/mol) |
| --- | --- | --- |
| 1 | C1-C2-C3-S4 174°; C2-C3-S4-H14 42°; C1-C2-N5-C6 52° | 0.00 |
| 2 | C1-C2-C3-S4 66°; C2-C3-S4-H14 66°; C1-C2-N5-C6 52° | 1.52 |
| 3 | C1-C2-C3-S4 66°; C2-C3-S4-H14 -75°; C1-C2-N5-C6 -75° | 1.57 |
| 4 | C1-C2-C3-S4 68°; C2-C3-S4-H14 64°; C1-C2-N5-C6 -163° | 1.73 |
| 5 | C1-C2-C3-S4 70°; C2-C3-S4-H14 -78°; C1-C2-N5-C6 -45° | 2.16 |

C[C@H](CS)OS(C)(=O)=O:

| conformer | shape | ΔE (kcal/mol) |
| --- | --- | --- |
| 1 | C1-C2-C3-S4 -61°; C2-C3-S4-H16 -76°; C1-C2-O5-S6 -170°; C2-O5-S6-C7 155° | 0.00 |
| 2 | C1-C2-C3-S4 68°; C2-C3-S4-H16 74°; C1-C2-O5-S6 -138°; C2-O5-S6-C7 -178° | 0.77 |
| 3 | C1-C2-C3-S4 -58°; C2-C3-S4-H16 -67°; C1-C2-O5-S6 -139°; C2-O5-S6-C7 -179° | 0.97 |
| 4 | C1-C2-C3-S4 68°; C2-C3-S4-H16 -76°; C1-C2-O5-S6 -156°; C2-O5-S6-C7 161° | 1.36 |
| 5 | C1-C2-C3-S4 -59°; C2-C3-S4-H16 77°; C1-C2-O5-S6 -139°; C2-O5-S6-C7 -171° | 1.62 |

C[C@H](C[N+](=O)[O-])C(N)=O:

| conformer | shape | ΔE (kcal/mol) |
| --- | --- | --- |
| 1 | C1-C2-C3-N4 174°; C2-C3-N4-O5 0°; C1-C2-C7-N8 -103°; C2-C7-N8-H16 -25° | 0.00 |
| 2 | C1-C2-C3-N4 63°; C2-C3-N4-O5 58°; C1-C2-C7-N8 -86°; C2-C7-N8-H16 177° | 0.96 |
| 3 | C1-C2-C3-N4 -58°; C2-C3-N4-O5 -29°; C1-C2-C7-N8 -8°; C2-C7-N8-H16 172° | 1.23 |
| 4 | C1-C2-C3-N4 -39°; C2-C3-N4-O5 -76°; C1-C2-C7-N8 103°; C2-C7-N8-H16 -15°; hydrogen bond N8-H···O5 1.97 Å | 1.78 |

C[C@H](C[N+](=O)[O-])c1ccccc1:

| conformer | shape | ΔE (kcal/mol) |
| --- | --- | --- |
| 1 | C1-C2-C3-N4 59°; C2-C3-N4-O5 -113°; C1-C2-C7-C8 -123° | 0.00 |
| 2 | C1-C2-C3-N4 177°; C2-C3-N4-O5 -58°; C1-C2-C7-C8 -128° | 0.23 |
| 3 | C1-C2-C3-N4 -71°; C2-C3-N4-O5 -104°; C1-C2-C7-C8 44° | 1.59 |
| 4 | C1-C2-C3-N4 -27°; C2-C3-N4-O5 94°; C1-C2-C7-C8 -98° | 3.27 |

C[C@H](Cc1ccccc1)C(=O)N=[N+]=[N-]:

| conformer | shape | ΔE (kcal/mol) |
| --- | --- | --- |
| 1 | C1-C2-C3-C4 174°; C2-C3-C4-C5 -84°; C1-C2-C10-O11 80°; C2-C10-N12-N13 178° | 0.00 |
| 2 | C1-C2-C3-C4 64°; C2-C3-C4-C5 -104°; C1-C2-C10-O11 19°; C2-C10-N12-N13 -178° | 0.41 |
| 3 | C1-C2-C3-C4 64°; C2-C3-C4-C5 73°; C1-C2-C10-O11 102°; C2-C10-N12-N13 177° | 0.55 |
| 4 | C1-C2-C3-C4 -64°; C2-C3-C4-C5 -89°; C1-C2-C10-O11 7°; C2-C10-N12-N13 -179° | 0.64 |

C[C@H](Cc1ccccc1)C(N)=O:

| conformer | shape | ΔE (kcal/mol) |
| --- | --- | --- |
| 1 | C1-C2-C3-C4 179°; C2-C3-C4-C5 -82°; C1-C2-C10-N11 -127°; C2-C10-N11-H24 -17° | 0.00 |
| 2 | C1-C2-C3-C4 177°; C2-C3-C4-C5 -87°; C1-C2-C10-N11 -124°; C2-C10-N11-H24 -17° | 0.02 |
| 3 | C1-C2-C3-C4 62°; C2-C3-C4-C5 -102°; C1-C2-C10-N11 -119°; C2-C10-N11-H24 176° | 1.46 |
| 4 | C1-C2-C3-C4 63°; C2-C3-C4-C5 -104°; C1-C2-C10-N11 13°; C2-C10-N11-H24 -178° | 2.05 |